Reaction thermochemistry (calculated, gas phase, 298.15 K, machine-learned potential, ±0.6 kcal/mol)

| reaction | reaction enthalpy (kcal/mol) | Gibbs energy of reaction (kcal/mol) |
| --- | --- | --- |
| FC(F)C1CCN1 + C → CC1CCN1 + FCF | 8.5 | 6.9 |
| FC(F)C1CCN1 + ClCl → FC(F)C1(Cl)CCN1 + Cl | -32.0 | -31.2 |
| FC(F)C1CCN1 + ClCl → FC(F)C1CC(Cl)N1 + Cl | -34.2 | -33.7 |